## Bond lengths and angles (calculated, isolated molecules, atoms numbered as in the SMILES, hydrogens last)

### C=CCNC(=O)NS

bond: length (Å)
C1=C2: 1.331
C2-C3: 1.498
C3-N4: 1.453
N4-C5: 1.358
C5=O6: 1.217
C5-N7: 1.393
N7-S8: 1.674
C1-H9: 1.083
C1-H10: 1.080
C2-H11: 1.084
C3-H12: 1.089
C3-H13: 1.088
N4-H14: 1.006
N7-H15: 1.006
S8-H16: 1.347

angle: value (degrees)
C1-C2-C3: 123.6
C2-C3-N4: 112.3
C3-N4-C5: 119.6
N4-C5-O6: 124.6
N4-C5-N7: 115.7
O6-C5-N7: 119.7
C5-N7-S8: 126.8

### COC(=O)N[C@H]1CCc2c(ncn2C=O)C1

bond: length (Å)
C1-O2: 1.429
O2-C3: 1.350
C3=O4: 1.211
C3-N5: 1.352
N5-C6: 1.454
C6-C7: 1.534
C7-C8: 1.533
C8-C9: 1.489
C9:C10: 1.357
C10:N11: 1.392
N11:C12: 1.300
C12:N13: 1.384
N13-C14: 1.390
C14=O15: 1.201
C10-C16: 1.491
C16-C6: 1.530
N13:C9: 1.395
C1-H17: 1.087
C1-H18: 1.084
C1-H19: 1.087
N5-H20: 1.005
C6-H21: 1.089
C7-H22: 1.088
C7-H23: 1.092
C8-H24: 1.091
C8-H25: 1.093
C12-H26: 1.076
C14-H27: 1.097
C16-H28: 1.090
C16-H29: 1.091

angle: value (degrees)
C1-O2-C3: 113.8
O2-C3-O4: 124.3
O2-C3-N5: 110.6
O4-C3-N5: 125.1
C3-N5-C6: 121.2
N5-C6-C7: 111.5
N5-C6-C16: 108.7
C7-C6-C16: 111.1
C6-C7-C8: 112.4
C7-C8-C9: 108.0
C8-C9-C10: 126.5
C8-C9-N13: 128.2
C10-C9-N13: 105.2
C9-C10-N11: 111.1

### CCCC(=O)SC[C@H]1CO1

bond: length (Å)
C1-C2: 1.522
C2-C3: 1.523
C3-C4: 1.512
C4=O5: 1.206
C4-S6: 1.777
S6-C7: 1.805
C7-C8: 1.501
C8-C9: 1.459
C9-O10: 1.436
O10-C8: 1.426
C1-H11: 1.090
C1-H12: 1.088
C1-H13: 1.090
C2-H14: 1.090
C2-H15: 1.089
C3-H16: 1.093
C3-H17: 1.092
C7-H18: 1.089
C7-H19: 1.088
C8-H20: 1.085
C9-H21: 1.082
C9-H22: 1.081

angle: value (degrees)
C1-C2-C3: 112.3
C2-C3-C4: 112.3
C3-C4-O5: 123.9
C3-C4-S6: 112.9
O5-C4-S6: 123.2
C4-S6-C7: 100.1
S6-C7-C8: 111.9
C7-C8-C9: 121.0
C7-C8-O10: 115.1
C9-C8-O10: 59.7
C8-C9-O10: 59.0
C9-O10-C8: 61.3

### O=C/C=C/C=C\CO

bond: length (Å)
O1=C2: 1.212
C2-C3: 1.464
C3=C4: 1.345
C4-C5: 1.449
C5=C6: 1.344
C6-C7: 1.495
C7-O8: 1.422
C2-H9: 1.106
C3-H10: 1.083
C4-H11: 1.084
C5-H12: 1.084
C6-H13: 1.083
C7-H14: 1.091
C7-H15: 1.089
O8-H16: 0.959

angle: value (degrees)
O1-C2-C3: 124.1
C2-C3-C4: 120.4
C3-C4-C5: 123.4
C4-C5-C6: 126.0
C5-C6-C7: 126.9
C6-C7-O8: 111.1

### O=C/C=C\C=C/CO

bond: length (Å)
O1=C2: 1.214
C2-C3: 1.466
C3=C4: 1.349
C4-C5: 1.452
C5=C6: 1.345
C6-C7: 1.495
C7-O8: 1.422
C2-H9: 1.101
C3-H10: 1.082
C4-H11: 1.082
C5-H12: 1.081
C6-H13: 1.084
C7-H14: 1.090
C7-H15: 1.089
O8-H16: 0.959

angle: value (degrees)
O1-C2-C3: 122.5
C2-C3-C4: 125.4
C3-C4-C5: 126.3
C4-C5-C6: 125.2
C5-C6-C7: 127.4
C6-C7-O8: 111.0

### C=C/C(C)=C/[Si](C)(C)C

bond: length (Å)
C1=C2: 1.339
C2-C3: 1.465
C3-C4: 1.502
C3=C5: 1.351
C5-Si6: 1.868
Si6-C7: 1.868
Si6-C8: 1.871
Si6-C9: 1.871
C1-H10: 1.080
C1-H11: 1.081
C2-H12: 1.084
C4-H13: 1.086
C4-H14: 1.091
C4-H15: 1.091
C5-H16: 1.090
C7-H17: 1.091
C7-H18: 1.091
C7-H19: 1.091
C8-H20: 1.090
C8-H21: 1.092
C8-H22: 1.091
C9-H23: 1.090
C9-H24: 1.092
C9-H25: 1.090

angle: value (degrees)
C1-C2-C3: 125.4
C2-C3-C4: 117.1
C2-C3-C5: 119.6
C4-C3-C5: 123.2
C3-C5-Si6: 129.2
C5-Si6-C7: 106.4
C5-Si6-C8: 111.4
C5-Si6-C9: 111.3
C7-Si6-C8: 108.9
C7-Si6-C9: 109.0
C8-Si6-C9: 109.7